A relaxed molecule, computed positions (Å). Atoms in no particular order

atom	x (Å)	y (Å)	z (Å)
H1	2.51	1.13	0.40
C2	-0.82	-1.13	1.26
H3	1.91	-0.82	-0.88
H4	0.41	0.33	2.23
H5	1.24	-1.19	1.92
C6	-0.51	0.44	-2.05
H7	-1.94	-0.14	0.02
H8	0.82	2.03	-1.63
H9	0.00	0.25	-3.01
C10	0.54	-0.46	1.49
H11	-0.49	1.82	-0.43
Si12	1.38	0.26	-0.01
O13	-1.57	-0.11	-1.83
C14	0.21	1.31	-1.09
H15	-0.75	-1.88	0.47
H16	-1.12	-1.65	2.17
O17	-1.83	-0.18	0.98

SMILES: O=CC[SiH2]CCO